# Computed geometry (gas phase, Å, at the energy minimum)

## CCOc1c(OCNO)ncnc1C(=O)OC(N)=O, C9H12N4O6

Rotational constants (GHz): 0.633, 0.254, 0.229

31
CCOc1c(OCNO)ncnc1C(=O)OC(N)=O C9H12N4O6
C -1.1335 -0.0149 -2.5688
C -1.3213 1.2251 -1.7268
O -1.8147 0.8845 -0.4106
C -0.8973 0.3897 0.4401
C 0.1527 1.1887 0.9596
O 0.2131 2.4520 0.5426
C 1.3106 3.2534 1.0316
N 2.5885 2.8939 0.5211
O 2.5254 2.9018 -0.9093
N 1.0342 0.7230 1.8240
C 0.8789 -0.5514 2.2142
N -0.0546 -1.3874 1.8156
C -0.9427 -0.9034 0.9241
C -2.0315 -1.8474 0.5160
O -3.1740 -1.5498 0.3684
O -1.6636 -3.1755 0.4466
C -0.4231 -3.4843 -0.0599
N -0.0581 -4.7097 0.3673
O 0.1768 -2.7835 -0.8307
H -0.7955 0.2694 -3.5652
H -0.3903 -0.6822 -2.1344
H -2.0725 -0.5579 -2.6614
H -0.3988 1.7964 -1.6333
H -2.0915 1.8733 -2.1354
H 1.3576 3.1794 2.1153
H 1.0536 4.2554 0.7090
H 2.7829 1.9319 0.7733
H 3.2517 3.4811 -1.1492
H 1.6010 -0.9212 2.9289
H 0.8667 -5.0159 0.1355
H -0.5309 -5.1148 1.1518

## CCOc1c(S(=O)(=O)[C@@H]2C[C@@H]3CCN[C@@H]3N2)ccc(Br)c1Cl, C14H18BrClN2O3S

Rotational constants (GHz): 0.346, 0.119, 0.099

40
CCOc1c(S(=O)(=O)[C@@H]2C[C@@H]3CCN[C@@H]3N2)ccc(Br)c1Cl C14H18BrClN2O3S
C -1.2564 4.2410 -0.1318
C -1.9661 3.1470 0.6188
O -0.9438 2.2601 1.1340
C -1.4159 1.1079 1.6672
C -1.3832 -0.0724 0.9204
S -0.7981 -0.0602 -0.7577
O -0.9045 -1.4216 -1.2208
O -1.4646 0.9777 -1.4937
C 0.9563 0.4092 -0.5856
C 1.6510 0.2554 -1.9473
C 2.4896 -1.0335 -1.8475
C 1.9914 -2.2478 -2.6468
C 2.0467 -3.3875 -1.6206
N 1.6717 -2.7720 -0.3432
C 2.3848 -1.4876 -0.3647
N 1.7299 -0.3911 0.3071
C -1.8008 -1.2790 1.4711
C -2.2717 -1.3176 2.7737
C -2.3043 -0.1511 3.5304
Br -2.9294 -0.2492 5.2968
C -1.8734 1.0618 2.9913
Cl -1.8592 2.5034 3.9205
H -0.7059 3.8207 -0.9708
H -0.5656 4.7685 0.5231
H -1.9839 4.9540 -0.5163
H -2.6138 2.5721 -0.0414
H -2.5430 3.5376 1.4575
H 0.8780 1.4426 -0.2489
H 0.9348 0.2277 -2.7679
H 2.2876 1.1243 -2.0987
H 3.5260 -0.8136 -2.0980
H 0.9574 -2.0958 -2.9559
H 2.5920 -2.4376 -3.5353
H 3.0626 -3.7801 -1.5369
H 1.3834 -4.2174 -1.8534
H 0.6818 -2.5573 -0.4130
H 3.3686 -1.6490 0.0779
H 1.3567 -0.5708 1.2261
H -1.7602 -2.1739 0.8675
H -2.6063 -2.2449 3.2126

## CCOc1c(S)c(NC(C)=O)c2cccc(C)c2c1S(N)(=O)=O, C15H18N2O4S2

Rotational constants (GHz): 0.300, 0.206, 0.139

41
CCOc1c(S)c(NC(C)=O)c2cccc(C)c2c1S(N)(=O)=O C15H18N2O4S2
C 0.0669 3.7615 2.9334
C -0.4796 2.6967 2.0213
O 0.6485 2.0867 1.3433
C 0.2814 1.0125 0.5708
C 0.1008 1.2224 -0.8181
S 0.3266 2.8041 -1.5519
C -0.1790 0.1414 -1.6199
N -0.2984 0.3510 -3.0153
C 0.6535 -0.0909 -3.9108
C 0.4976 0.4618 -5.3050
O 1.5368 -0.8543 -3.5902
C -0.4211 -1.1457 -1.0629
C -0.8126 -2.2111 -1.9052
C -1.1600 -3.4183 -1.3655
C -1.2104 -3.5655 0.0294
C -0.8292 -2.5644 0.8976
C -1.1392 -2.7732 2.3581
C -0.3193 -1.3454 0.3473
C 0.1997 -0.2500 1.1198
S 1.0215 -0.4611 2.7006
N 2.4143 0.3788 2.6055
O 0.2238 0.1597 3.7087
O 1.4316 -1.8213 2.7956
H 0.7149 3.3177 3.6868
H -0.7558 4.2620 3.4413
H 0.6284 4.5059 2.3712
H -0.9994 1.9215 2.5812
H -1.1474 3.1122 1.2631
H 0.7240 3.3959 -0.4207
H -0.8972 1.1029 -3.3157
H 1.0582 1.3938 -5.3735
H -0.5419 0.6624 -5.5565
H 0.9199 -0.2457 -6.0108
H -0.8457 -2.0517 -2.9710
H -1.4575 -4.2367 -2.0055
H -1.6118 -4.4792 0.4482
H -0.3503 -3.3139 2.8717
H -2.0626 -3.3458 2.4328
H -1.2905 -1.8344 2.8869
H 2.2706 1.3498 2.3630
H 3.0898 -0.0923 2.0206

## CCOc1c(S)cc2ncoc2c1CS(C)(=O)=O, C11H13NO4S2

Rotational constants (GHz): 0.395, 0.340, 0.210

31
CCOc1c(S)cc2ncoc2c1CS(C)(=O)=O C11H13NO4S2
C 1.5961 -0.7022 3.3312
C 1.0313 0.2806 2.3395
O 1.0510 -0.3465 1.0438
C 0.6201 0.4920 0.0432
C 1.5390 1.3659 -0.5776
S 3.2260 1.4297 -0.0634
C 1.1349 2.2097 -1.6078
C -0.2000 2.1629 -1.9889
N -0.9007 2.8734 -2.9677
C -2.0928 2.3997 -2.8846
O -2.3026 1.4292 -1.9497
C -1.0748 1.2767 -1.3766
C -0.7154 0.4082 -0.3579
C -1.6661 -0.5718 0.2416
S -1.7741 -2.1029 -0.6868
C -0.1368 -2.7600 -0.6422
O -2.0862 -1.7759 -2.0465
O -2.6313 -2.9739 0.0628
H 2.6237 -0.9539 3.0753
H 1.5849 -0.2695 4.3300
H 1.0074 -1.6177 3.3437
H 0.0000 0.5498 2.5830
H 1.6243 1.1963 2.2998
H 3.2431 0.2077 0.4805
H 1.8373 2.8657 -2.1013
H -2.9515 2.6783 -3.4693
H -2.6927 -0.2054 0.2226
H -1.3971 -0.8467 1.2582
H 0.5343 -2.0908 -1.1725
H -0.2030 -3.7182 -1.1525
H 0.1719 -2.8902 0.3902